Calculated vibrations of NNc1cc(Cl)cc2ccccc12, C10H9ClN2 (gas phase, harmonic)

Harmonic vibrations (cm^-1): 88, 103, 167, 178, 195, 229, 293, 359, 363, 374, 439, 473, 504, 516, 563, 599, 619, 645, 659, 753, 787, 791, 847, 851, 868, 879, 912, 960, 968, 997, 1048, 1072, 1127, 1166, 1172, 1208, 1226, 1274, 1308, 1330, 1366, 1405, 1429, 1458, 1479, 1514, 1563, 1629, 1636, 1671, 1692, 3179, 3187, 3198, 3208, 3209, 3222, 3444, 3561, 3618
Zero-point energy: 108.0 kcal/mol
Entropy at 298.15 K (vibrations below 60 cm^-1 counted as 60): 424.7 J/(mol K)
Rotational constants (GHz): 0.945, 0.576, 0.359